Calculated isomers (isolated molecules, 298.15 K):

C15H17N5OS (±0.9 kcal/mol):

isomer: relative enthalpy (kcal/mol)
CC(=O)c1nnc2c(C)cnc(S[C@H]3C[C@@H]4CCN[C@@H]43)c2n1: 47.6
CN(c1ccn(CN)n1)c1c([C@H](O)S)ccc2ccncc12: 20.9
C[C@H]1c2ccccc2C[C@@H](S)N[C@@H]1NC(=O)c1nccnn1: 19.2
O=C(N[C@H]1NCC[C@H]1/C=C/n1cncn1)c1ccccc1S: 13.4
C[C@H]1C[C@H](C#N)[C@@H](CC(=O)c2cc[nH]c2Nc2nccs2)N1: 0.0

C5H6BrNO3 (±0.2 kcal/mol):

NC(=O)CC(=O)/C=C(/O)Br: 10.9
NC(=O)CC(=O)/C=C(\O)Br: 0.0

C9H16O2S2 (±0.2 kcal/mol):

CS[C@H]1[C@@H](C(=O)O)[C@H](SC)C[C@H]1C: 1.8
CS[C@H]1[C@@H](C(=O)O)[C@H](SC)C[C@@H]1C: 0.3
CS[C@H]1[C@H](C(=O)O)[C@H](SC)C[C@@H]1C: 0.3
CS[C@H]1[C@H](C(=O)O)[C@@H](SC)C[C@@H]1C: 0.0

C7H7N3O2S (±0.6 kcal/mol):

COc1nncc2snc(OC)c12: 41.9
CS(=O)(=O)c1cnc2nc[nH]c2c1: 10.1
NS(=O)(=O)c1cnc2[nH]ccc2c1: 4.5
NS(=O)(=O)c1ccc2nc[nH]c2c1: 0.0